**Computed geometry and vibrations of OCC[C@H]1O[C@H]1Cc1ccccc1, C11H14O2 (gas phase, Å, at the energy minimum)**

Frequencies (harmonic, cm-1): 17, 32, 45, 86, 160, 193, 222, 307, 327, 376, 385, 410, 475, 493, 505, 561, 599, 629, 711, 751, 775, 815, 834, 859, 887, 924, 932, 961, 988, 1001, 1006, 1019, 1049, 1051, 1070, 1107, 1111, 1150, 1173, 1181, 1200, 1213, 1231, 1238, 1252, 1300, 1330, 1334, 1352, 1362, 1390, 1419, 1453, 1474, 1487, 1500, 1509, 1526, 1534, 1633, 1655, 2997, 3049, 3055, 3098, 3105, 3115, 3120, 3132, 3169, 3173, 3188, 3197, 3210, 3787
Zero-point energy: 144.3 kcal/mol
Entropy at 298.15 K (vibrations below 60 cm^-1 counted as 60): 456.0 J/(mol K)
Rotational constants (GHz): 1.938, 0.380, 0.343

27
C11H14O2
C -3.372 0.880 -1.871
H -0.858 3.019 -1.102
H 0.630 -0.011 2.727
H -3.239 3.019 -1.745
H -3.186 -1.258 -1.924
H -4.413 0.880 -2.159
H 0.390 1.883 1.220
H 2.340 -2.086 2.967
C -2.712 2.082 -1.638
H 0.184 -2.109 1.619
O 3.510 -1.809 1.276
C -1.370 2.080 -1.274
O 2.121 0.693 1.412
C 0.857 0.993 0.808
C 0.984 -0.154 1.710
C -1.341 -0.317 -1.371
H 2.275 -3.334 1.722
H 1.287 -0.008 -1.031
H 3.469 -0.848 1.247
C 0.770 0.887 -0.691
C -2.682 -0.320 -1.739
C 1.085 -1.591 1.283
H 1.292 1.744 -1.121
H -0.809 -1.254 -1.273
H 1.142 -1.686 0.200
C -0.669 0.882 -1.136
C 2.316 -2.259 1.885